Computed proton affinities (isolated molecules, 298.15 K, ±0.6 kcal/mol):

**CCS(=O)(=O)NCc1ccccc1**

ion formed                 atom  proton affinity (kcal/mol)
CCS(=O)(=[OH+])NCc1ccccc1  O     200.0

**OCCC1C=C1c1ccc(Cl)cc1**

ion formed                  atom  proton affinity (kcal/mol)
[OH2+]CCC1C=C1c1ccc(Cl)cc1  O     198.0

**NCOC(=S)CCc1ccccc1**

ion formed               atom  proton affinity (kcal/mol)
[NH3+]COC(=S)CCc1ccccc1  N     219.0

**NC(C(=O)NCC(=O)O)C1CC1**

ion formed                   atom  proton affinity (kcal/mol)
[NH3+]C(C(=O)NCC(=O)O)C1CC1  N     226.1
NC(C(=[OH+])NCC(=O)O)C1CC1   O     222.0

**C=COC(=O)Cc1ccc(Cl)cc1**

ion formed                  atom  proton affinity (kcal/mol)
C=COC(=[OH+])Cc1ccc(Cl)cc1  O     199.6

**CSc1ccc2ccc(C#N)cc2n1**

ion formed                 atom  proton affinity (kcal/mol)
CSc1ccc2ccc(C#N)cc2[nH+]1  N     219.6
CSc1ccc2ccc(C#[NH+])cc2n1  N     197.4
C[SH+]c1ccc2ccc(C#N)cc2n1  S     193.1

**SCCC(Cl)Cc1ccccc1**

ion formed              atom  proton affinity (kcal/mol)
[SH2+]CCC(Cl)Cc1ccccc1  S     194.5

**OCc1cc(-c2ccccc2)[nH]n1**

ion formed                   atom  proton affinity (kcal/mol)
OCc1cc(-c2ccccc2)[nH][nH+]1  N     225.5

**OCC1CC(c2ccccc2)CO1**

ion formed                atom  proton affinity (kcal/mol)
OCC1CC(c2ccccc2)C[OH+]1   O     206.5
[OH2+]CC1CC(c2ccccc2)CO1  O     203.7

**CS(=O)(=O)c1csc([N+](=O)[O-])n1**

ion formed                           atom  proton affinity (kcal/mol)
CS(=O)(=O)c1csc([N+](=O)[O-])[nH+]1  N     194.3
CS(=O)(=[OH+])c1csc([N+](=O)[O-])n1  O     188.1

**CC(=O)NC1C=C([SiH3])C1**

ion formed                  atom  proton affinity (kcal/mol)
CC(=[OH+])NC1C=C([SiH3])C1  O     215.6

**Fc1ccc(CN=Cc2ccco2)cc1**

ion formed                  atom  proton affinity (kcal/mol)
Fc1ccc(C[NH+]=Cc2ccco2)cc1  N     232.9